Proton affinities (calculated, gas phase, 298.15 K, ±0.5 kcal/mol):

**CP(C)C1CCCC(C(=O)Nc2ccncn2)N1**

ion formed: atom, proton affinity (kcal/mol)
CP(C)C1CCCC(C(=O)Nc2ccncn2)[NH2+]1: N, 230.3
C[PH+](C)C1CCCC(C(=O)Nc2ccncn2)N1: P, 230.2
CP(C)C1CCCC(C(=O)Nc2cc[nH+]cn2)N1: N, 227.1
CP(C)C1CCCC(C(=[OH+])Nc2ccncn2)N1: O, 221.9

**CP(C)C1CCCC(N)C1**

C[PH+](C)C1CCCC(N)C1: P, 238.3
CP(C)C1CCCC([NH3+])C1: N, 223.6

**CP(C)C1CCCC(S(=O)(=O)C2Cc3c[nH]cc3CO2)C1**

C[PH+](C)C1CCCC(S(=O)(=O)C2Cc3c[nH]cc3CO2)C1: P, 236.4
CP(C)C1CCCC(S(=O)(=[OH+])C2Cc3c[nH]cc3CO2)C1: O, 212.3
CP(C)C1CCCC(S(=O)(=O)C2Cc3c[nH]cc3C[OH+]2)C1: O, 203.1

**CP(C)C1CCCC1(C)C#CC1([Si](C)(C)C)CC1**

C[PH+](C)C1CCCC1(C)C#CC1([Si](C)(C)C)CC1: P, 240.1

**CP(C)C1CCCC1F**

C[PH+](C)C1CCCC1F: P, 231.7

**CP(C)C1CCCCC(C#CC2CCc3ncncc3C2)C1**

C[PH+](C)C1CCCCC(C#CC2CCc3ncncc3C2)C1: P, 232.0
CP(C)C1CCCCC(C#CC2CCc3nc[nH+]cc3C2)C1: N, 230.6
CP(C)C1CCCCC(C#CC2CCc3[nH+]cncc3C2)C1: N, 224.6

**CP(C)C1CCCCO1**

C[PH+](C)C1CCCCO1: P, 231.0
CP(C)C1CCCC[OH+]1: O, 202.8

**CP(C)C1CCCN1**

C[PH+](C)C1CCCN1: P, 234.6
CP(C)C1CCC[NH2+]1: N, 230.2

**CP(C)C1CCCNC1**

C[PH+](C)C1CCCNC1: P, 236.4
CP(C)C1CCC[NH2+]C1: N, 229.5

**CP(C)C1CCCOC1**

C[PH+](C)C1CCCOC1: P, 231.5
CP(C)C1CCC[OH+]C1: O, 199.6